**Vibrations (calculated, isolated molecules, harmonic)**

O=CC1CCC(=O)CC1, C7H10O2:

Vibrational wavenumbers, cm⁻¹: 70, 98, 161, 179, 281, 349, 404, 417, 497, 531, 649, 727, 763, 772, 791, 913, 929, 947, 984, 1010, 1055, 1082, 1122, 1153, 1177, 1210, 1260, 1277, 1315, 1339, 1350, 1376, 1384, 1394, 1422, 1475, 1486, 1490, 1504, 1776, 1779, 2902, 3013, 3027, 3043, 3048, 3053, 3087, 3105, 3123, 3127
Zero-point energy: 4.366 eV
Entropy at 298.15 K (vibrations below 60 cm^-1 counted as 60): 376.5 J/(mol K)
Rotational constants (GHz): 2.871, 1.266, 1.120

C#C[C@H]1C(=O)NC(=O)[C@H]1CC, C8H9NO2:

Vibrational wavenumbers, cm⁻¹: 42, 104, 133, 138, 157, 180, 242, 313, 350, 392, 432, 467, 573, 610, 644, 657, 662, 664, 725, 740, 794, 833, 915, 938, 974, 1027, 1085, 1132, 1175, 1207, 1224, 1271, 1295, 1326, 1345, 1362, 1376, 1396, 1422, 1497, 1508, 1515, 1808, 1850, 2178, 3031, 3037, 3060, 3096, 3098, 3117, 3124, 3461, 3623
Zero-point energy: 4.298 eV
Entropy at 298.15 K (vibrations below 60 cm^-1 counted as 60): 421.1 J/(mol K)
Rotational constants (GHz): 1.344, 1.106, 0.721

C#C[C@H]1C(=O)NC(=O)[C@@H]1CC, C8H9NO2:

Vibrational wavenumbers, cm⁻¹: 34, 97, 120, 129, 159, 179, 244, 308, 364, 372, 431, 486, 536, 614, 632, 658, 663, 664, 676, 737, 789, 887, 910, 953, 994, 1059, 1089, 1128, 1159, 1196, 1243, 1260, 1294, 1321, 1346, 1372, 1379, 1389, 1427, 1497, 1509, 1513, 1807, 1850, 2186, 3030, 3033, 3040, 3059, 3092, 3116, 3125, 3463, 3621
Zero-point energy: 4.293 eV
Entropy at 298.15 K (vibrations below 60 cm^-1 counted as 60): 423.9 J/(mol K)
Rotational constants (GHz): 1.220, 1.165, 0.667

C#C[C@H]1C(=O)NC(=O)[C@H]1CC(C)=O, C9H9NO3:

Vibrational wavenumbers, cm⁻¹: 29, 50, 61, 113, 122, 133, 138, 184, 242, 308, 357, 390, 436, 464, 473, 553, 611, 629, 646, 655, 661, 667, 723, 736, 827, 845, 872, 927, 948, 993, 1020, 1095, 1169, 1188, 1193, 1219, 1233, 1286, 1321, 1339, 1362, 1377, 1392, 1414, 1458, 1474, 1486, 1773, 1807, 1850, 2178, 3044, 3050, 3069, 3095, 3105, 3116, 3166, 3460, 3622
Zero-point energy: 4.535 eV
Entropy at 298.15 K (vibrations below 60 cm^-1 counted as 60): 471.4 J/(mol K)
Rotational constants (GHz): 1.205, 0.622, 0.485

C#C[C@H]1C(=O)NC(=O)[C@H]1CCl, C7H6ClNO2:

Vibrational wavenumbers, cm⁻¹: 42, 74, 132, 134, 144, 190, 258, 341, 391, 428, 469, 579, 605, 640, 650, 661, 669, 723, 737, 796, 825, 916, 939, 958, 1066, 1155, 1177, 1219, 1222, 1268, 1311, 1332, 1359, 1372, 1382, 1490, 1810, 1854, 2180, 3058, 3106, 3111, 3173, 3461, 3622
Zero-point energy: 3.287 eV
Entropy at 298.15 K (vibrations below 60 cm^-1 counted as 60): 422.2 J/(mol K)
Rotational constants (GHz): 1.315, 0.770, 0.576

C#C[C@H]1C(=O)NC(=O)[C@H]1CF, C7H6FNO2:

Vibrational wavenumbers, cm⁻¹: 47, 102, 128, 131, 154, 216, 297, 364, 421, 450, 482, 555, 631, 642, 657, 673, 679, 714, 799, 808, 911, 921, 1019, 1058, 1088, 1140, 1197, 1228, 1260, 1295, 1335, 1347, 1360, 1381, 1423, 1508, 1812, 1857, 2189, 3044, 3078, 3105, 3142, 3462, 3622
Zero-point energy: 3.331 eV
Entropy at 298.15 K (vibrations below 60 cm^-1 counted as 60): 410.2 J/(mol K)
Rotational constants (GHz): 1.571, 1.108, 0.796